Proton affinities of FCOc1nnno1 (computed, gas phase, 298.15 K, machine-learned potential, ±0.02 eV):

{"ion_formed": "FCOc1[nH+]nno1", "atom": "N", "proton_affinity_ev": 8.277}
{"ion_formed": "FCOc1n[nH+]no1", "atom": "N", "proton_affinity_ev": 7.874}
{"ion_formed": "FCOc1nn[nH+]o1", "atom": "N", "proton_affinity_ev": 7.508}